**Enthalpies of isomers, computed (gas phase, 298.15 K)**

C5H10ClN (±0.3 kcal/mol):

| isomer | ΔH relative to the lowest isomer listed (kcal/mol) |
| --- | --- |
| NC1(Cl)CCCC1 | 0.0 |
| Cl[C@@H]1CCCCN1 | 2.9 |
| Cl[C@@H]1CCCNC1 | 7.7 |
| ClC1CCNCC1 | 7.7 |
| CN1CC[C@@H](Cl)C1 | 17.1 |
| ClN1CCCCC1 | 30.3 |
| C[C@@H]1CCN(Cl)C1 | 34.4 |

C13H9F3 (±0.7 kcal/mol):

| isomer | ΔH relative to the lowest isomer listed (kcal/mol) |
| --- | --- |
| FC(F)(F)c1ccccc1-c1ccccc1 | 0.0 |
| C=Cc1ccc2cccc(C(F)(F)F)c2c1 | 5.1 |
| C=Cc1cccc2ccc(C(F)(F)F)cc12 | 5.7 |
| C#C/C=C\C=C\c1ccc(C(F)(F)F)cc1 | 57.5 |
| C#CC[C@@H]1C=C1c1ccc(C(F)(F)F)cc1 | 92.9 |

C7H10N2O3 (±0.2 kcal/mol):

| isomer | ΔH relative to the lowest isomer listed (kcal/mol) |
| --- | --- |
| C=C(C)CC(=O)O/N=C/C(N)=O | 0.0 |
| C=C(C)CC(=O)O/N=C\C(N)=O | 3.1 |

C4H8BNO3 (±0.19 kcal/mol):

| isomer | ΔH relative to the lowest isomer listed (kcal/mol) |
| --- | --- |
| OC/N=C/C=C\B(O)O | 0.0 |
| OC/N=C/C=C/B(O)O | 1.3 |
| OC/N=C\C=C\B(O)O | 5.4 |
| OC/N=C\C=C/B(O)O | 6.2 |

C9H10ClNO (±0.2 kcal/mol):

| isomer | ΔH relative to the lowest isomer listed (kcal/mol) |
| --- | --- |
| C/N=C(/CCl)Oc1ccccc1 | 0.0 |
| C/N=C(\CCl)Oc1ccccc1 | 0.7 |

C5H7Cl (±0.16 kcal/mol):

| isomer | ΔH relative to the lowest isomer listed (kcal/mol) |
| --- | --- |
| C=CC/C=C\Cl | 0.0 |
| C=CC/C=C/Cl | 0.4 |